# Calculated deprotonation enthalpies (isolated molecules, 298.15 K, ±0.03 eV)

## CCOC(=O)C1(N)CN1

| ion formed | atom | deprotonation enthalpy (eV) |
| --- | --- | --- |
| CCOC(=O)C1(N)C[N-]1 | N | 16.283 |

## CCOC(=O)C1CCCC1

| ion formed | atom | deprotonation enthalpy (eV) |
| --- | --- | --- |
| CCOC(=O)[C-]1CCCC1 | C | 16.103 |

## CCOC(=O)N(C(=O)CN(C)C)C1CC(P(C)C)OS1

| ion formed | atom | deprotonation enthalpy (eV) |
| --- | --- | --- |
| CCOC(=O)N(C(=O)[CH-]N(C)C)C1CC(P(C)C)OS1 | C | 15.464 |

## CCOC(=O)N(C(O)c1cnnnc1)[Si](C)(C)CC(N)=O

| ion formed | atom | deprotonation enthalpy (eV) |
| --- | --- | --- |
| CCOC(=O)N(C([O-])c1cnnnc1)[Si](C)(C)CC(N)=O | O | 14.381 |
| CCOC(=O)N(C(O)c1cnnnc1)[Si](C)(C)CC([NH-])=O | N | 14.709 |
| CCOC(=O)N(C(O)c1cnnnc1)[Si](C)(C)[CH-]C(N)=O | C | 14.932 |

## CCOC(C(=O)Nc1cscn1)N(C)C(=O)c1ccccc1

| ion formed | atom | deprotonation enthalpy (eV) |
| --- | --- | --- |
| CCOC(C(=O)[N-]c1cscn1)N(C)C(=O)c1ccccc1 | N | 14.709 |
| CCO[C-](C(=O)Nc1cscn1)N(C)C(=O)c1ccccc1 | C | 15.490 |